**Calculated isomers (gas phase, 298.15 K)**

**C5H11OPS (±0.18 kcal/mol)**

| isomer | relative enthalpy (kcal/mol) |
| --- | --- |
| CS[C@H]1O[C@H]1P(C)C | 1.9 |
| CS[C@H]1O[C@@H]1P(C)C | 0.0 |

**C17H22N2 (±0.8 kcal/mol)**

| isomer | relative enthalpy (kcal/mol) |
| --- | --- |
| C#C[C@]1([C@@H](C)c2ccccc2)C[C@H]2NCC[C@H]2CN1 | 54.9 |
| Cc1c(C#CC2CCCCC2)nnc2c1CCCC2 | 53.4 |
| C(#C[C@]12CCCC[C@@H]1CCNCC2)c1ccccn1 | 51.3 |
| c1ccc2c(CN[C@H]3CCCNCC3)cccc2c1 | 19.0 |
| c1ccc(NC[C@H]2CC[C@@H](Cc3ccc[nH]3)C2)cc1 | 14.7 |
| c1cc2ccc(CNC3CCCCCC3)cc2cn1 | 13.8 |
| C[C@H](CN)c1cccc2c3c(ncc12)CCCCC3 | 2.9 |
| c1ncc2ccc(CCCC3CCCCC3)cc2n1 | 0.0 |

**C15H23ClN2OSi (±0.3 kcal/mol)**

| isomer | relative enthalpy (kcal/mol) |
| --- | --- |
| C#CC[Si@](C)(CN)[C@H]1CN[C@H]2CCO[C@@H](C#C)[C@]2(Cl)C1 | 4.2 |
| C#CC[Si@](C)(CN)[C@H]1CN[C@H]2CCO[C@@H](C#C)[C@@]2(Cl)C1 | 3.9 |
| C#CC[Si@](C)(CN)[C@H]1CN[C@@H]2CCO[C@H](C#C)[C@]2(Cl)C1 | 1.9 |
| C#CC[Si@](C)(CN)[C@H]1CN[C@@H]2CCO[C@@H](C#C)[C@]2(Cl)C1 | 0.0 |

**C7H11NO2 (±0.2 kcal/mol)**

| isomer | relative enthalpy (kcal/mol) |
| --- | --- |
| C=CC[C@H]1C[N@@]1OC(C)=O | 2.1 |
| C=CC[C@H]1C[N@]1OC(C)=O | 0.0 |

**C3H3BrN2O2 (±0.4 kcal/mol)**

| isomer | relative enthalpy (kcal/mol) |
| --- | --- |
| N#C[C@H](Br)C[N+](=O)[O-] | 99.9 |
| COc1noc(Br)n1 | 67.8 |
| Nc1c(Br)noc1O | 65.4 |
| OCc1noc(Br)n1 | 63.1 |
| N#CN[C@H](Br)C(=O)O | 30.0 |
| O=C1NC(=O)[C@H](Br)N1 | 0.0 |

**C5H12BNO5S (±0.6 kcal/mol)**

| isomer | relative enthalpy (kcal/mol) |
| --- | --- |
| CO/C(CS(C)(=O)=O)=N/CB(O)O | 20.6 |
| CN(CB(O)O)C(=O)CS(C)(=O)=O | 0.0 |

**C8H10FN3O2S (±0.7 kcal/mol)**

| isomer | relative enthalpy (kcal/mol) |
| --- | --- |
| CCOCC(=O)c1nnc(SC)c(F)n1 | 42.0 |
| NS(=O)(=O)c1ncnc2c1CCC[C@H]2F | 0.0 |

**C8H16N2S (±0.5 kcal/mol)**

| isomer | relative enthalpy (kcal/mol) |
| --- | --- |
| C1CNC[C@H]2NCC[C@H]2SC1 | 19.5 |
| C1C[C@H]2NCSCC[C@@H]2CN1 | 12.0 |
| CC(C)NC(=S)NC1CCC1 | 11.9 |
| C1NC[C@H]2CCSCC[C@@H]2N1 | 11.5 |
| C=CCNC(=S)NC(C)(C)C | 9.4 |
| NC[C@H]1CC[C@H]2SCC[C@H]2N1 | 0.0 |